**Calculated enthalpies of homolysis of FC(F)(F)c1cc(Cl)nc(Br)c1 (gas phase, 298.15 K, machine-learned potential, ±2 kJ/mol)**

| bond | radicals formed | enthalpy of homolysis (kJ/mol) |
| --- | --- | --- |
| C-F | [F] + F[C](F)c1cc(Cl)nc(Br)c1 | 491.2 |
| C-H | FC(F)(F)c1[c]c(Cl)nc(Br)c1 + [H] | 488.6 |
| C-H | FC(F)(F)c1[c]c(Br)nc(Cl)c1 + [H] | 488.5 |
| C-C | F[C](F)F + Clc1c[c]cc(Br)n1 | 449.4 |
| C-Cl | FC(F)(F)c1c[c]nc(Br)c1 + [Cl] | 388.6 |
| C-Br | FC(F)(F)c1c[c]nc(Cl)c1 + [Br] | 324.2 |